# Effects of one substituent (calculated, gas phase, 298.15 K, ±1.9 kJ/mol)

## Bond dissociation enthalpy

substituent: molecule | product | bond dissociation enthalpy (kJ/mol)
bromo: OC(CS)CBr | O[CH]CBr + [CH2]S | 326.7
methylsulfonyl: CS(=O)(=O)CC(O)CS | CS(=O)(=O)C[CH]O + [CH2]S | 328.5
acetamido: CC(=O)NCC(O)CS | CC(=O)NC[CH]O + [CH2]S | 331.3
hydroxymethyl: OCCC(O)CS | O[CH]CCO + [CH2]S | 334.3
dimethylamino: CN(C)CC(O)CS | CN(C)C[CH]O + [CH2]S | 334.9
carboxy: O=C(O)CC(O)CS | O=C(O)C[CH]O + [CH2]S | 336.1
mercapto: OC(CS)CS | O[CH]CS + [CH2]S | 336.2
methoxycarbonyl: COC(=O)CC(O)CS | COC(=O)C[CH]O + [CH2]S | 338.0
nitrosooxy: O=NOCC(O)CS | O=NOC[CH]O + [CH2]S | 338.3
carbamoyl: NC(=O)CC(O)CS | NC(=O)C[CH]O + [CH2]S | 338.6
methoxy: COCC(O)CS | COC[CH]O + [CH2]S | 338.9
formyl: O=CCC(O)CS | O=CC[CH]O + [CH2]S | 339.0
cyclopropyl: OC(CS)CC1CC1 | O[CH]CC1CC1 + [CH2]S | 339.1
vinyl: C=CCC(O)CS | C=CC[CH]O + [CH2]S | 340.0
hydroxy: OCC(O)CS | O[CH]CO + [CH2]S | 342.5
phenyl: OC(CS)Cc1ccccc1 | O[CH]Cc1ccccc1 + [CH2]S | 343.9
H: CC(O)CS | C[CH]O + [CH2]S | 344.3
ethyl: CCCC(O)CS | CCC[CH]O + [CH2]S | 344.4
isopropyl: CC(C)CC(O)CS | CC(C)C[CH]O + [CH2]S | 345.0
ethynyl: C#CCC(O)CS | C#CC[CH]O + [CH2]S | 345.5

## Deprotonation enthalpy

substituent: molecule | product | deprotonation enthalpy (kJ/mol)
nitro: O=[N+]([O-])C1CSCS1 | O=[N+]([O-])[C-]1CSCS1 | 1434.0
formyl: O=CC1CSCS1 | O=C[C-]1CSCS1 | 1446.6
methylsulfonyl: CS(=O)(=O)C1CSCS1 | CS(=O)(=O)[C-]1CSCS1 | 1450.6
carboxy: O=C(O)C1CSCS1 | O=C(O)[C-]1CSCS1 | 1456.1
cyano: N#CC1CSCS1 | N#C[C-]1CSCS1 | 1457.5
acetyl: CC(=O)C1CSCS1 | CC(=O)[C-]1CSCS1 | 1462.1
methoxycarbonyl: COC(=O)C1CSCS1 | COC(=O)[C-]1CSCS1 | 1477.0
carbamoyl: NC(=O)C1CSCS1 | NC(=O)[C-]1CSCS1 | 1487.0